Proton affinities (calculated, gas phase, 298.15 K, ±0.02 eV)

**Nc1ccc2cc(C(=O)O)oc2c1**

ion formed                   atom  proton affinity (eV)
Nc1ccc2cc(C(O)=[OH+])oc2c1   O     9.170
[NH3+]c1ccc2cc(C(=O)O)oc2c1  N     9.007

**Nc1ccc2cc(C3CC3)oc2c1**

ion formed                  atom  proton affinity (eV)
[NH3+]c1ccc2cc(C3CC3)oc2c1  N     9.325

**Nc1ccc2cc(F)oc2c1**

ion formed              atom  proton affinity (eV)
[NH3+]c1ccc2cc(F)oc2c1  N     9.101

**Nc1ccc2cc(N)oc2c1**

ion formed              atom  proton affinity (eV)
Nc1cc2ccc([NH3+])cc2o1  N     9.428
Nc1ccc2cc([NH3+])oc2c1  N     8.973

**Nc1ccc2cc([N+](=O)[O-])oc2c1**

ion formed                         atom  proton affinity (eV)
[NH3+]c1ccc2cc([N+](=O)[O-])oc2c1  N     8.765

**Nc1ccc2ccoc2c1**

ion formed           atom  proton affinity (eV)
[NH3+]c1ccc2ccoc2c1  N     9.193

**O=C(O)c1cc2ccc(-c3ccccc3)cc2o1**

ion formed                          atom  proton affinity (eV)
OC(=[OH+])c1cc2ccc(-c3ccccc3)cc2o1  O     8.893

**O=C(O)c1cc2ccc(C(F)(F)F)cc2o1**

ion formed                         atom  proton affinity (eV)
OC(=[OH+])c1cc2ccc(C(F)(F)F)cc2o1  O     8.507

**O=C(O)c1cc2ccc(Cl)cc2o1**

ion formed                   atom  proton affinity (eV)
OC(=[OH+])c1cc2ccc(Cl)cc2o1  O     8.668

**O=C(O)c1cc2ccc(O)cc2o1**

ion formed                   atom  proton affinity (eV)
OC(=[OH+])c1cc2ccc(O)cc2o1   O     8.907
O=C(O)c1cc2ccc([OH2+])cc2o1  O     7.613

**O=C(O)c1cc2ccc(S)cc2o1**

ion formed                   atom  proton affinity (eV)
OC(=[OH+])c1cc2ccc(S)cc2o1   O     8.839
O=C(O)c1cc2ccc([SH2+])cc2o1  S     8.136

**O=C(O)c1cc2ccc([N+](=O)[O-])cc2o1**

ion formed                             atom  proton affinity (eV)
O=[N+]([O-])c1ccc2cc(C(O)=[OH+])oc2c1  O     8.370